Enthalpies of isomers, computed (gas phase, 298.15 K)

**C8H17NOSSi (±0.9 kJ/mol)**

isomer: relative enthalpy (kJ/mol)
C[Si](C)(C)O/N=C/[C@H]1CCCS1: 0
C[Si](C)(C)O/N=C\[C@H]1CCCS1: 4

**C7H10N2O4 (±1 kJ/mol)**

C=C(CO/C=C/[N+](=O)[O-])NC(C)=O: 0
C=C(CO/C=C\[N+](=O)[O-])NC(C)=O: 4

**C9H8N4S (±3 kJ/mol)**

c1nncc2nc3c(nc12)CCCS3: 0
Cc1cccc(/N=N/c2cnsn2)c1: 47
c1ccc(CSc2cncnn2)nc1: 48
c1ccc(CSc2nccnn2)nc1: 53
c1ccc(CSc2ccnnn2)nc1: 107

**C4H8S2 (±0.7 kJ/mol)**

CSC/C=C\S: 0
CSC/C=C/S: 1

**C10H17NO (±0.9 kJ/mol)**

C=C[C@H]1CCC(=O)[C@H](N(C)C)C1: 0
C=C[C@H]1CCC(=O)[C@@H](N(C)C)C1: 7

**C13H14N2O (±1.1 kJ/mol)**

CC(C)/C(=N/c1cocn1)c1ccccc1: 0
CC(C)/C(=N\c1cocn1)c1ccccc1: 5

**C10H12ClN (±2 kJ/mol)**

Cl[C@H]1CC[C@@H](c2ccncc2)C1: 0
C=CN(C)Cc1ccc(Cl)cc1: 90
ClC[N@]1C[C@H]1Cc1ccccc1: 112
CC[N@]1C[C@H]1c1ccc(Cl)cc1: 112

**C5H8O4 (±0.8 kJ/mol)**

CO/C=C/C(=O)OCO: 0
CO/C=C\C(=O)OCO: 22